Tree cut from germanium, Ge16H24, heated, 1.5 ps at each temperature, calculated

| temperature (K) | bonds left from before heating | pieces | outcome |
| --- | --- | --- | --- |
| 300 | 100% | 1 | holds its shape |
| 700 | 100% | 1 | holds its shape |
| 1100 | 100% | 1 | holds its shape |
| 1600 | 100% | 1 | holds its shape |
| 2200 | 93% | 1 | holds its shape |

Relaxed (Å):
Ge (-2.81, 2.82, 5.68); Ge (-1.31, -0.85, 7.53); Ge (-1.38, 1.48, 4.28); Ge (-1.34, 0.86, 9.27); Ge (-1.41, 4.20, 7.07); Ge (0.04, -2.64, 8.43); Ge (-0.01, 0.10, 5.72); Ge (0.06, -0.03, 11.03); Ge (0.10, 2.80, 2.92); Ge (-0.06, 2.72, 8.39); Ge (1.29, -1.45, 4.42); Ge (1.60, -1.36, 9.75); Ge (1.48, 1.33, 1.62); Ge (1.49, 1.52, 6.98); Ge (2.76, -0.12, 3.06); Ge (2.91, 0.09, 8.32); H (-3.77, 3.65, 4.85); H (-3.62, 1.89, 6.58); H (-2.71, -1.27, 7.09); H (-2.22, 0.56, 3.38); H (-2.75, 1.24, 9.70); H (-2.26, 5.09, 7.97); H (-0.53, 5.09, 6.20); H (0.69, -3.46, 7.33); H (-0.77, -3.57, 9.34); H (0.73, 1.10, 11.81); H (-0.72, -0.91, 12.01); H (0.97, 3.64, 3.85); H (-0.69, 3.75, 2.02); H (0.65, 3.45, 9.54); H (0.39, -2.32, 3.56); H (2.10, -2.36, 5.34); H (2.52, -2.22, 10.61); H (0.58, 0.47, 0.74); H (2.42, 2.12, 0.71); H (2.33, 2.43, 6.09); H (3.61, 0.73, 3.99); H (3.69, -1.00, 2.23); H (3.84, 0.94, 9.18); H (3.78, -0.77, 7.39)